# Reaction energies (calculated, gas phase, 298.15 K, ±0.04 eV)

reaction: type | ΔH (eV) | ΔG (eV) | log10 K
CC#CC=Cc1cccc(CC(C)=O)c1 + O[N+](=O)[O-] = CC#CC=Cc1cccc(CC(C)=O)c1[N+](=O)[O-] + O: nitration of the aromatic ring with nitric acid | -1.087 | -0.994 | 16.8
CC#CC=Cc1cccc(CC(C)=O)c1 + BrBr = CC#CC(Br)C(Br)c1cccc(CC(C)=O)c1: addition of bromine to the C=C bond | -0.825 | -0.343 | 5.8
CC#CC=Cc1cccc(CC(C)=O)c1 + NO = CC#CC=Cc1cccc(CC(C)=NO)c1 + O: oxime formation | -0.433 | -0.416 | 7.0
CC#CC=Cc1cccc(CC(C)=O)c1 + ClCl = CC#CC=Cc1cc(Cl)cc(CC(C)=O)c1 + Cl: chlorination of the aromatic ring | -1.209 | -1.233 | 20.8
CC#CC=Cc1cccc(CC(C)=O)c1 + C = CC + CC#CC=Cc1cccc(CC=O)c1: exchange of groups with methane | 0.508 | 0.414 | -7.0
CC#CC=Cc1cccc(CC(C)=O)c1 + ClCl = CC#CC=Cc1cccc(C(Cl)C(C)=O)c1 + Cl: chlorination of a saturated carbon | -1.108 | -1.134 | 19.2
CC#CC=Cc1cccc(CC(C)=O)c1 + ClCl = CC#CC=Cc1cccc(CC(=O)CCl)c1 + Cl: chlorination of a saturated carbon | -1.046 | -1.049 | 17.7
CC#CC=Cc1cccc(CC(C)=O)c1 + O[N+](=O)[O-] = CC#CC=Cc1cc(CC(C)=O)ccc1[N+](=O)[O-] + O: nitration of the aromatic ring with nitric acid | -1.080 | -1.047 | 17.7
CC#CC=Cc1cccc(Cc2ccccc2)c1 + BrBr = CC#CC(Br)C(Br)c1cccc(Cc2ccccc2)c1: addition of bromine to the C=C bond | -0.848 | -0.352 | 6.0
CC#CC=Cc1cccc(Cc2ccccc2)c1 + C = C=CC#CC + Cc1cccc(Cc2ccccc2)c1: exchange of groups with methane | 0.404 | 0.228 | -3.9
CC#CC=Cc1cccc(Cc2ccccc2)c1 + O[N+](=O)[O-] = CC#CC=Cc1cccc(Cc2ccccc2[N+](=O)[O-])c1 + O: nitration of the aromatic ring with nitric acid | -1.182 | -1.140 | 19.3
CC#CC=Cc1cccc(Cc2ccccc2)c1 + Cl = CC#CCC(Cl)c1cccc(Cc2ccccc2)c1: addition of hydrogen chloride to the C=C bond | -0.416 | 0.047 | -0.8
CC#CC=Cc1cccc(Cc2ccccc2)c1 + ClCl = ClCC#CC=Cc1cccc(Cc2ccccc2)c1 + Cl: chlorination of a saturated carbon | -0.988 | -0.986 | 16.7
CC#CC=Cc1cccc(Cc2ccccc2)c1 + C = C#CC + CC=Cc1cccc(Cc2ccccc2)c1: exchange of groups with methane | 0.412 | 0.341 | -5.8
CC#CC=Cc1cccc(Cc2ccccc2)c1 + ClCl = CC#CC=Cc1cccc(C(Cl)c2ccccc2)c1 + Cl: chlorination of a saturated carbon | -1.150 | -1.167 | 19.7
CC#CC=Cc1cccc(Cc2ccccc2)c1 + Cl = CC#CC(Cl)Cc1cccc(Cc2ccccc2)c1: addition of hydrogen chloride to the C=C bond | -0.350 | 0.132 | -2.2
CC#Cc1cccc(C=CCN)c1 + O = CC#Cc1cccc(CC(O)CN)c1: addition of water to the C=C bond | -0.484 | 0.047 | -0.8
CC#Cc1cccc(C=CCN)c1 + C=CC=C = CC#Cc1cccc(C2CC=CCC2CN)c1: Diels-Alder reaction with 1,3-butadiene | -1.643 | -0.962 | 16.3
CC#Cc1cccc(C=CCN)c1 + ClCl = CC#Cc1cccc(C=CC(N)Cl)c1 + Cl: chlorination of a saturated carbon | -1.527 | -1.477 | 25.0
CC#Cc1cccc(C=CCN)c1 + O = CC#Cc1cccc(C(O)CCN)c1: addition of water to the C=C bond | -0.449 | 0.099 | -1.7
CC#Cc1cccc(C=CCN)c1 + ClCl = NCC=Cc1cccc(C#CCCl)c1 + Cl: chlorination of a saturated carbon | -1.045 | -1.000 | 16.9
CC#Cc1cccc(C=CCN)c1 + ClCl = CC#Cc1cc(C=CCN)ccc1Cl + Cl: chlorination of the aromatic ring | -1.250 | -1.226 | 20.7
CC#Cc1cccc(C=CCN)c1 + [H][H] = CC=Cc1cccc(C=CCN)c1: hydrogenation of the C#C bond to C=C | -1.685 | -1.270 | 21.5
CC#Cc1cccc(C=CCN)c1 + Br = CC#Cc1cccc(C(Br)CCN)c1: addition of hydrogen bromide to the C=C bond | -0.667 | -0.172 | 2.9